Computed conformers (isolated molecules, atoms numbered as in the SMILES, hydrogens last, ±0.1 kcal/mol)

N[C@H](OC(=O)[C@H]1OCC[C@@H]2CCC[C@H]21)N1CCCC1

| conformer | shape | ΔE (kcal/mol) |
| --- | --- | --- |
| 1 | H20-N1-C2-O3 -61°; N1-C2-O3-C4 72°; C2-O3-C4-O5 -5°; O3-C4-C6-O7 142°; N1-C2-N15-C16 -175°; C4 on C6 axial; C11 on C10 equatorial; C13 on C14 equatorial | 0.00 |
| 2 | H20-N1-C2-O3 -70°; N1-C2-O3-C4 151°; C2-O3-C4-O5 -10°; O3-C4-C6-O7 139°; N1-C2-N15-C16 45°; C4 on C6 axial; C11 on C10 equatorial; C13 on C14 equatorial | 1.20 |
| 3 | H20-N1-C2-O3 57°; N1-C2-O3-C4 -48°; C2-O3-C4-O5 -4°; O3-C4-C6-O7 142°; N1-C2-N15-C16 47°; C4 on C6 axial; C11 on C10 equatorial; C13 on C14 equatorial; hydrogen bond N1-H···O5 2.18 Å | 3.59 |
| 4 | H20-N1-C2-O3 76°; N1-C2-O3-C4 155°; C2-O3-C4-O5 3°; O3-C4-C6-O7 172°; N1-C2-N15-C16 68°; C4 on C6 axial; C11 on C10 equatorial; C13 on C14 equatorial | 3.98 |
| 5 | H20-N1-C2-O3 -76°; N1-C2-O3-C4 69°; C2-O3-C4-O5 -2°; O3-C4-C6-O7 -51°; N1-C2-N15-C16 61° | 4.24 |

N[C@H](OC(=O)c1cccnn1)c1nnn[nH]1

| conformer | shape | ΔE (kcal/mol) |
| --- | --- | --- |
| 1 | H17-N1-C2-O3 -52°; N1-C2-O3-C4 161°; C2-O3-C4-O5 6°; O3-C4-C6-C7 -171°; N1-C2-C12-N13 18°; hydrogen bond N16-H···O5 2.17 Å | 0.00 |
| 2 | H17-N1-C2-O3 -66°; N1-C2-O3-C4 74°; C2-O3-C4-O5 -4°; O3-C4-C6-C7 173°; N1-C2-C12-N13 -50° | 0.32 |
| 3 | H17-N1-C2-O3 138°; N1-C2-O3-C4 74°; C2-O3-C4-O5 -4°; O3-C4-C6-C7 171°; N1-C2-C12-N13 -49° | 0.41 |
| 4 | H17-N1-C2-O3 73°; N1-C2-O3-C4 162°; C2-O3-C4-O5 3°; O3-C4-C6-C7 -8°; N1-C2-C12-N13 20°; hydrogen bond N16-H···O5 2.20 Å | 1.35 |
| 5 | H17-N1-C2-O3 -66°; N1-C2-O3-C4 -64°; C2-O3-C4-O5 3°; O3-C4-C6-C7 167°; N1-C2-C12-N13 160°; hydrogen bond N1-H···O5 2.27 Å | 1.50 |

N[C@H](OC(=O)c1conn1)C(F)F

| conformer | shape | ΔE (kcal/mol) |
| --- | --- | --- |
| 1 | H14-N1-C2-O3 55°; N1-C2-O3-C4 75°; C2-O3-C4-O5 -1°; O3-C4-C6-C7 -2°; N1-C2-C11-F12 61° | 0.00 |
| 2 | H14-N1-C2-O3 54°; N1-C2-O3-C4 133°; C2-O3-C4-O5 -2°; O3-C4-C6-C7 -179°; N1-C2-C11-F12 58° | 1.27 |
| 3 | H14-N1-C2-O3 -66°; N1-C2-O3-C4 158°; C2-O3-C4-O5 4°; O3-C4-C6-C7 -177°; N1-C2-C11-F12 -69° | 1.65 |
| 4 | H14-N1-C2-O3 156°; N1-C2-O3-C4 72°; C2-O3-C4-O5 0°; O3-C4-C6-C7 -180°; N1-C2-C11-F12 -175° | 2.54 |
| 5 | H14-N1-C2-O3 85°; N1-C2-O3-C4 156°; C2-O3-C4-O5 4°; O3-C4-C6-C7 3°; N1-C2-C11-F12 -67° | 3.30 |

N[C@H](OC(=O)c1nnon1)C(=O)NC(=O)O

| conformer | shape | ΔE (kcal/mol) |
| --- | --- | --- |
| 1 | H17-N1-C2-O3 56°; N1-C2-O3-C4 -67°; C2-O3-C4-O5 3°; O3-C4-C6-N7 -2°; N1-C2-C11-O12 158°; hydrogen bond O16-H···O12 1.73 Å | 0.00 |
| 2 | H17-N1-C2-O3 47°; N1-C2-O3-C4 78°; C2-O3-C4-O5 0°; O3-C4-C6-N7 -176°; N1-C2-C11-O12 161°; hydrogen bond O16-H···O12 1.72 Å | 0.99 |
| 3 | H17-N1-C2-O3 106°; N1-C2-O3-C4 149°; C2-O3-C4-O5 8°; O3-C4-C6-N7 -175°; N1-C2-C11-O12 10°; hydrogen bond N13-H···O5 2.06 Å; hydrogen bond O16-H···O12 1.73 Å | 2.83 |
| 4 | H17-N1-C2-O3 -126°; N1-C2-O3-C4 -62°; C2-O3-C4-O5 -8°; O3-C4-C6-N7 -179°; N1-C2-C11-O12 -19°; hydrogen bond O16-H···O12 1.73 Å | 3.34 |
| 5 | H17-N1-C2-O3 51°; N1-C2-O3-C4 156°; C2-O3-C4-O5 -9°; O3-C4-C6-N7 0°; N1-C2-C11-O12 142° | 6.31 |

N[C@H](OC(F)(F)F)[C@H]1CC[C@H]2C[C@](N)(C(=O)N[C@@H]3CCCS3)[C@H]21

| conformer | shape | ΔE (kcal/mol) |
| --- | --- | --- |
| 1 | H24-N1-C2-O3 66°; N1-C2-O3-C4 95°; C2-O3-C4-F5 -175°; N1-C2-C8-C9 -164°; C12-C13-N14-H35 174° | 0.00 |
| 2 | H24-N1-C2-O3 66°; N1-C2-O3-C4 94°; C2-O3-C4-F5 -55°; N1-C2-C8-C9 -162°; C12-C13-N14-H35 -62° | 0.01 |
| 3 | H24-N1-C2-O3 -63°; N1-C2-O3-C4 95°; C2-O3-C4-F5 -174°; N1-C2-C8-C9 -177°; C12-C13-N14-H35 -169°; hydrogen bond N17-H···N1 2.04 Å | 2.71 |
| 4 | H24-N1-C2-O3 55°; N1-C2-O3-C4 92°; C2-O3-C4-F5 -175°; N1-C2-C8-C9 -85°; C12-C13-N14-H35 -76°; hydrogen bond N1-H···O16 1.99 Å; hydrogen bond N14-H···N1 2.16 Å | 4.12 |
| 5 | H24-N1-C2-O3 78°; N1-C2-O3-C4 -76°; C2-O3-C4-F5 38°; N1-C2-C8-C9 -162°; C12-C13-N14-H35 171° | 4.94 |

N[C@H](OC(F)(F)F)[C@@H]1CC[C@H]2C[C@](N)(C(=O)N[C@H]3CCCS3)[C@H]21

| conformer | shape | ΔE (kcal/mol) |
| --- | --- | --- |
| 1 | H24-N1-C2-O3 60°; N1-C2-O3-C4 173°; C2-O3-C4-F5 -157°; N1-C2-C8-C9 56°; C12-C13-N14-H35 43° | 0.00 |
| 2 | H24-N1-C2-O3 57°; N1-C2-O3-C4 93°; C2-O3-C4-F5 -55°; N1-C2-C8-C9 57°; C12-C13-N14-H35 -162° | 0.73 |
| 3 | H24-N1-C2-O3 -64°; N1-C2-O3-C4 96°; C2-O3-C4-F5 -54°; N1-C2-C8-C9 56°; C12-C13-N14-H35 176° | 0.76 |
| 4 | H24-N1-C2-O3 -54°; N1-C2-O3-C4 -77°; C2-O3-C4-F5 41°; N1-C2-C8-C9 -56°; C12-C13-N14-H35 41°; hydrogen bond N17-H···N14 2.12 Å | 1.75 |
| 5 | H24-N1-C2-O3 -64°; N1-C2-O3-C4 94°; C2-O3-C4-F5 -54°; N1-C2-C8-C9 56°; C12-C13-N14-H35 -56° | 2.07 |